**Bond dissociation enthalpies (computed, gas phase, 298.15 K, some bonds left out, ±2 kJ/mol)**

**CC(=O)Nc1cc2cccc(C)c2[nH]1**

| bond | radicals formed | bond dissociation enthalpy (kJ/mol) |
| --- | --- | --- |
| C-N | CC([NH])=O + Cc1cccc2c[c][nH]c12 | 500 |
| C-H | CC(=O)Nc1cc2c[c]cc(C)c2[nH]1 + hydrogen atom ([H]) | 472 |
| C-C | CC(=O)Nc1cc2ccc[c]c2[nH]1 + methyl radical ([CH3]) | 439 |
| C-H | [CH2]C(=O)Nc1cc2cccc(C)c2[nH]1 + hydrogen atom ([H]) | 408 |
| C-H | [CH2]c1cccc2cc(NC(C)=O)[nH]c12 + hydrogen atom ([H]) | 372 |
| N-H | CC(=O)NC1=Cc2cccc(C)c2[N]1 + hydrogen atom ([H]) | 367 |
| N-H | CC(=O)[N]c1cc2cccc(C)c2[nH]1 + hydrogen atom ([H]) | 350 |
| C-N | acetyl radical (C[C]=O) + Cc1cccc2cc([NH])[nH]c12 | 316 |

**CC(=O)Nc1cc2cccc(C=O)c2[nH]1**

| bond | radicals formed | bond dissociation enthalpy (kJ/mol) |
| --- | --- | --- |
| C-H | CC(=O)Nc1[c]c2cccc(C=O)c2[nH]1 + hydrogen atom ([H]) | 505 |
| C-N | CC([NH])=O + O=Cc1cccc2c[c][nH]c12 | 493 |
| C-H | CC(=O)Nc1cc2cc[c]c(C=O)c2[nH]1 + hydrogen atom ([H]) | 476 |
| C-H | CC(=O)Nc1cc2c[c]cc(C=O)c2[nH]1 + hydrogen atom ([H]) | 474 |
| C-H | CC(=O)Nc1cc2[c]ccc(C=O)c2[nH]1 + hydrogen atom ([H]) | 472 |
| C-C | CC(=O)Nc1cc2ccc[c]c2[nH]1 + formyl radical ([CH]=O) | 434 |
| C-H | [CH2]C(=O)Nc1cc2cccc(C=O)c2[nH]1 + hydrogen atom ([H]) | 409 |
| C-H | CC(=O)Nc1cc2cccc([C]=O)c2[nH]1 + hydrogen atom ([H]) | 384 |
| N-H | CC(=O)NC1=Cc2cccc(C=O)c2[N]1 + hydrogen atom ([H]) | 383 |
| C-C | methyl radical ([CH3]) + O=[C]Nc1cc2cccc(C=O)c2[nH]1 | 377 |
| N-H | CC(=O)[N]c1cc2cccc(C=O)c2[nH]1 + hydrogen atom ([H]) | 361 |
| C-N | acetyl radical (C[C]=O) + [NH]c1cc2cccc(C=O)c2[nH]1 | 316 |

**CC(=O)Nc1cc2cccc(CN)c2[nH]1**

| bond | radicals formed | bond dissociation enthalpy (kJ/mol) |
| --- | --- | --- |
| C-H | CC(=O)Nc1[c]c2cccc(CN)c2[nH]1 + hydrogen atom ([H]) | 503 |
| C-N | CC([NH])=O + NCc1cccc2c[c][nH]c12 | 492 |
| C-H | CC(=O)Nc1cc2cc[c]c(CN)c2[nH]1 + hydrogen atom ([H]) | 473 |
| C-H | CC(=O)Nc1cc2[c]ccc(CN)c2[nH]1 + hydrogen atom ([H]) | 473 |
| C-H | CC(=O)Nc1cc2c[c]cc(CN)c2[nH]1 + hydrogen atom ([H]) | 472 |
| N-H | CC(=O)Nc1cc2cccc(C[NH])c2[nH]1 + hydrogen atom ([H]) | 422 |
| C-C | CC(=O)Nc1cc2ccc[c]c2[nH]1 + [CH2]N | 412 |
| C-H | [CH2]C(=O)Nc1cc2cccc(CN)c2[nH]1 + hydrogen atom ([H]) | 408 |
| C-C | methyl radical ([CH3]) + NCc1cccc2cc(N[C]=O)[nH]c12 | 375 |
| N-H | CC(=O)NC1=Cc2cccc(CN)c2[N]1 + hydrogen atom ([H]) | 370 |
| N-H | CC(=O)[N]c1cc2cccc(CN)c2[nH]1 + hydrogen atom ([H]) | 352 |
| C-H | CC(=O)Nc1cc2cccc([CH]N)c2[nH]1 + hydrogen atom ([H]) | 347 |
| C-N | acetyl radical (C[C]=O) + [NH]c1cc2cccc(CN)c2[nH]1 | 313 |
| C-N | [CH2]c1cccc2cc(NC(C)=O)[nH]c12 + amino radical ([NH2]) | 310 |

**CC(=O)Nc1cc2cccc(CO)c2[nH]1**

| bond | radicals formed | bond dissociation enthalpy (kJ/mol) |
| --- | --- | --- |
| C-H | CC(=O)Nc1[c]c2cccc(CO)c2[nH]1 + hydrogen atom ([H]) | 503 |
| C-N | CC([NH])=O + OCc1cccc2c[c][nH]c12 | 490 |
| C-H | CC(=O)Nc1cc2cc[c]c(CO)c2[nH]1 + hydrogen atom ([H]) | 473 |
| C-H | CC(=O)Nc1cc2[c]ccc(CO)c2[nH]1 + hydrogen atom ([H]) | 473 |
| C-H | CC(=O)Nc1cc2c[c]cc(CO)c2[nH]1 + hydrogen atom ([H]) | 472 |
| O-H | CC(=O)Nc1cc2cccc(C[O])c2[nH]1 + hydrogen atom ([H]) | 437 |
| C-C | CC(=O)Nc1cc2ccc[c]c2[nH]1 + [CH2]O | 422 |
| C-H | [CH2]C(=O)Nc1cc2cccc(CO)c2[nH]1 + hydrogen atom ([H]) | 414 |
| C-C | methyl radical ([CH3]) + O=[C]Nc1cc2cccc(CO)c2[nH]1 | 376 |
| N-H | CC(=O)NC1=Cc2cccc(CO)c2[N]1 + hydrogen atom ([H]) | 373 |
| N-H | CC(=O)[N]c1cc2cccc(CO)c2[nH]1 + hydrogen atom ([H]) | 352 |
| C-H | CC(=O)Nc1cc2cccc([CH]O)c2[nH]1 + hydrogen atom ([H]) | 344 |
| C-O | [CH2]c1cccc2cc(NC(C)=O)[nH]c12 + hydroxyl radical ([OH]) | 338 |
| C-N | acetyl radical (C[C]=O) + [NH]c1cc2cccc(CO)c2[nH]1 | 311 |

**CC(=O)Nc1cc2cccc(Cl)c2[nH]1**

| bond | radicals formed | bond dissociation enthalpy (kJ/mol) |
| --- | --- | --- |
| C-H | CC(=O)Nc1[c]c2cccc(Cl)c2[nH]1 + hydrogen atom ([H]) | 504 |
| C-N | CC([NH])=O + Clc1cccc2c[c][nH]c12 | 499 |
| C-H | CC(=O)Nc1cc2cc[c]c(Cl)c2[nH]1 + hydrogen atom ([H]) | 480 |
| C-H | CC(=O)Nc1cc2[c]ccc(Cl)c2[nH]1 + hydrogen atom ([H]) | 475 |
| C-H | CC(=O)Nc1cc2c[c]cc(Cl)c2[nH]1 + hydrogen atom ([H]) | 473 |
| C-Cl | CC(=O)Nc1cc2ccc[c]c2[nH]1 + chlorine atom ([Cl]) | 412 |
| C-H | [CH2]C(=O)Nc1cc2cccc(Cl)c2[nH]1 + hydrogen atom ([H]) | 409 |
| C-C | methyl radical ([CH3]) + O=[C]Nc1cc2cccc(Cl)c2[nH]1 | 380 |
| N-H | CC(=O)NC1=Cc2cccc(Cl)c2[N]1 + hydrogen atom ([H]) | 375 |
| N-H | CC(=O)[N]c1cc2cccc(Cl)c2[nH]1 + hydrogen atom ([H]) | 356 |
| C-N | acetyl radical (C[C]=O) + [NH]c1cc2cccc(Cl)c2[nH]1 | 318 |

**CC(=O)Nc1cc2cccc(F)c2[nH]1**

| bond | radicals formed | bond dissociation enthalpy (kJ/mol) |
| --- | --- | --- |
| C-F | CC(=O)Nc1cc2ccc[c]c2[nH]1 + fluorine atom ([F]) | 527 |
| C-H | CC(=O)Nc1[c]c2cccc(F)c2[nH]1 + hydrogen atom ([H]) | 505 |
| C-N | CC([NH])=O + Fc1cccc2c[c][nH]c12 | 499 |
| C-H | CC(=O)Nc1cc2cc[c]c(F)c2[nH]1 + hydrogen atom ([H]) | 483 |
| C-H | CC(=O)Nc1cc2[c]ccc(F)c2[nH]1 + hydrogen atom ([H]) | 477 |
| C-H | CC(=O)Nc1cc2c[c]cc(F)c2[nH]1 + hydrogen atom ([H]) | 473 |
| C-H | [CH2]C(=O)Nc1cc2cccc(F)c2[nH]1 + hydrogen atom ([H]) | 409 |
| C-C | methyl radical ([CH3]) + O=[C]Nc1cc2cccc(F)c2[nH]1 | 380 |
| N-H | CC(=O)NC1=Cc2cccc(F)c2[N]1 + hydrogen atom ([H]) | 372 |
| N-H | CC(=O)[N]c1cc2cccc(F)c2[nH]1 + hydrogen atom ([H]) | 356 |
| C-N | acetyl radical (C[C]=O) + [NH]c1cc2cccc(F)c2[nH]1 | 319 |

**CC(=O)Nc1cc2cccc(NC(C)=O)c2[nH]1**

| bond | radicals formed | bond dissociation enthalpy (kJ/mol) |
| --- | --- | --- |
| C-H | CC(=O)Nc1[c]c2cccc(NC(C)=O)c2[nH]1 + hydrogen atom ([H]) | 504 |
| C-N | CC([NH])=O + CC(=O)Nc1cccc2c[c][nH]c12 | 488 |
| C-H | CC(=O)Nc1cc2[c]ccc(NC(C)=O)c2[nH]1 + hydrogen atom ([H]) | 475 |
| C-H | CC(=O)Nc1cc2cc[c]c(NC(C)=O)c2[nH]1 + hydrogen atom ([H]) | 475 |
| C-H | CC(=O)Nc1cc2c[c]cc(NC(C)=O)c2[nH]1 + hydrogen atom ([H]) | 473 |
| C-N | CC(=O)Nc1cc2ccc[c]c2[nH]1 + CC([NH])=O | 464 |
| C-H | [CH2]C(=O)Nc1cccc2cc(NC(C)=O)[nH]c12 + hydrogen atom ([H]) | 410 |
| C-H | [CH2]C(=O)Nc1cc2cccc(NC(C)=O)c2[nH]1 + hydrogen atom ([H]) | 408 |
| N-H | CC(=O)[N]c1cccc2cc(NC(C)=O)[nH]c12 + hydrogen atom ([H]) | 385 |
| C-C | methyl radical ([CH3]) + CC(=O)Nc1cccc2cc(N[C]=O)[nH]c12 | 374 |
| C-C | CC(=O)Nc1cc2cccc(N[C]=O)c2[nH]1 + methyl radical ([CH3]) | 371 |
| N-H | CC(=O)[N]c1cc2cccc(NC(C)=O)c2[nH]1 + hydrogen atom ([H]) | 356 |
| N-H | CC(=O)NC1=Cc2cccc(NC(C)=O)c2[N]1 + hydrogen atom ([H]) | 354 |
| C-N | CC(=O)Nc1cc2cccc([NH])c2[nH]1 + acetyl radical (C[C]=O) | 331 |
| C-N | acetyl radical (C[C]=O) + CC(=O)Nc1cccc2cc([NH])[nH]c12 | 314 |

**CC(=O)Nc1cc2cccc(O)c2[nH]1**

| bond | radicals formed | bond dissociation enthalpy (kJ/mol) |
| --- | --- | --- |
| C-H | CC(=O)Nc1[c]c2cccc(O)c2[nH]1 + hydrogen atom ([H]) | 504 |
| C-N | CC([NH])=O + Oc1cccc2c[c][nH]c12 | 497 |
| C-H | CC(=O)Nc1cc2[c]ccc(O)c2[nH]1 + hydrogen atom ([H]) | 477 |
| C-H | CC(=O)Nc1cc2cc[c]c(O)c2[nH]1 + hydrogen atom ([H]) | 477 |
| C-H | CC(=O)Nc1cc2c[c]cc(O)c2[nH]1 + hydrogen atom ([H]) | 472 |
| C-O | CC(=O)Nc1cc2ccc[c]c2[nH]1 + hydroxyl radical ([OH]) | 467 |
| C-H | [CH2]C(=O)Nc1cc2cccc(O)c2[nH]1 + hydrogen atom ([H]) | 408 |
| C-C | methyl radical ([CH3]) + O=[C]Nc1cc2cccc(O)c2[nH]1 | 378 |
| N-H | CC(=O)[N]c1cc2cccc(O)c2[nH]1 + hydrogen atom ([H]) | 354 |
| N-H | CC(=O)NC1=Cc2cccc(O)c2[N]1 + hydrogen atom ([H]) | 353 |
| O-H | CC(=O)Nc1cc2cccc([O])c2[nH]1 + hydrogen atom ([H]) | 337 |
| C-N | acetyl radical (C[C]=O) + [NH]c1cc2cccc(O)c2[nH]1 | 317 |